# Calculated enthalpies of homolysis (gas phase, 298.15 K, some bonds left out, ±3 kJ/mol)

## CCc1ccc2cnc(NCNC(C)=O)cc2c1

bond: radicals formed; enthalpy of homolysis (kJ/mol)
C-C: methyl radical, [CH3] + [CH2]c1ccc2cnc(NCNC(C)=O)cc2c1; 321.6
C-C: ethyl radical, [CH2]C + CC(=O)NCNc1cc2c[c]ccc2cn1; 429.2
C-N: CCc1ccc2cn[c]cc2c1 + CC(=O)NC[NH]; 441.4
C-N: CCc1ccc2cnc([NH])cc2c1 + [CH2]NC(C)=O; 304.5
C-N: [CH2]Nc1cc2cc(CC)ccc2cn1 + CC([NH])=O; 380.3
C-N: CCc1ccc2cnc(NC[NH])cc2c1 + acetyl radical, C[C]=O; 419.3
C-C: CCc1ccc2cnc(NCN[C]=O)cc2c1 + methyl radical, [CH3]; 371.8
C-H: [CH2]Cc1ccc2cnc(NCNC(C)=O)cc2c1 + hydrogen atom, [H]; 425.2
C-H: C[CH]c1ccc2cnc(NCNC(C)=O)cc2c1 + hydrogen atom, [H]; 364.3
C-H: CCc1[c]cc2cnc(NCNC(C)=O)cc2c1 + hydrogen atom, [H]; 472.4
C-H: CCc1c[c]c2cnc(NCNC(C)=O)cc2c1 + hydrogen atom, [H]; 472.8
C-H: CCc1ccc2[c]nc(NCNC(C)=O)cc2c1 + hydrogen atom, [H]; 445.0
C-H: CCc1ccc2cnc(N[CH]NC(C)=O)cc2c1 + hydrogen atom, [H]; 394.2
N-H: CCc1ccc2cnc(NC[N]C(C)=O)cc2c1 + hydrogen atom, [H]; 458.1
C-H: [CH2]C(=O)NCNc1cc2cc(CC)ccc2cn1 + hydrogen atom, [H]; 411.1
C-H: CCc1ccc2cnc(NCNC(C)=O)[c]c2c1 + hydrogen atom, [H]; 477.5
C-H: CCc1[c]c2cc(NCNC(C)=O)ncc2cc1 + hydrogen atom, [H]; 474.4

## CCc1ccc2cnccc2c1NS(=O)(=O)C1CCCCC1

C-C: methyl radical, [CH3] + [CH2]c1ccc2cnccc2c1NS(=O)(=O)C1CCCCC1; 322.8
C-C: ethyl radical, [CH2]C + O=S(=O)(Nc1[c]ccc2cnccc12)C1CCCCC1; 437.4
C-N: CCc1[c]c2ccncc2cc1 + [NH]S(=O)(=O)C1CCCCC1; 428.0
N-S: CCc1ccc2cnccc2c1[NH] + O=[S](=O)C1CCCCC1; 238.0
C-S: CCc1ccc2cnccc2c1N[S](=O)=O + [CH]1CCCCC1; 314.1
C-H: [CH2]Cc1ccc2cnccc2c1NS(=O)(=O)C1CCCCC1 + hydrogen atom, [H]; 424.5
C-H: C[CH]c1ccc2cnccc2c1NS(=O)(=O)C1CCCCC1 + hydrogen atom, [H]; 363.3
C-H: CCc1[c]cc2cnccc2c1NS(=O)(=O)C1CCCCC1 + hydrogen atom, [H]; 470.3
C-H: CCc1c[c]c2cnccc2c1NS(=O)(=O)C1CCCCC1 + hydrogen atom, [H]; 474.8
C-H: CCc1ccc2[c]nccc2c1NS(=O)(=O)C1CCCCC1 + hydrogen atom, [H]; 444.4
C-H: CCc1ccc2cn[c]cc2c1NS(=O)(=O)C1CCCCC1 + hydrogen atom, [H]; 454.6
C-H: CCc1ccc2cnc[c]c2c1NS(=O)(=O)C1CCCCC1 + hydrogen atom, [H]; 472.0
N-H: CCc1ccc2cnccc2c1[N]S(=O)(=O)C1CCCCC1 + hydrogen atom, [H]; 371.1
C-H: CCc1ccc2cnccc2c1NS(=O)(=O)[C]1CCCCC1 + hydrogen atom, [H]; 404.6
C-H: CCc1ccc2cnccc2c1NS(=O)(=O)C1[CH]CCCC1 + hydrogen atom, [H]; 420.5
C-H: CCc1ccc2cnccc2c1NS(=O)(=O)C1C[CH]CCC1 + hydrogen atom, [H]; 415.2
C-H: CCc1ccc2cnccc2c1NS(=O)(=O)C1CC[CH]CC1 + hydrogen atom, [H]; 415.5